Computed geometry (gas phase, Å, at the energy minimum):

C=C(C)[C@@H]1CN1C=O, C6H9NO

Rotational constants (GHz): 5.391, 1.122, 1.041

17
C=C(C)[C@@H]1CN1C=O C6H9NO
C 1.953 -0.313 0.172
C 0.708 -0.771 0.306
C 0.379 -2.196 0.635
C -0.471 0.110 0.113
C -0.971 0.472 -1.256
N -0.271 1.440 -0.439
C -0.972 2.514 0.097
O -1.834 3.128 -0.479
H 2.801 -0.971 0.294
H 2.136 0.724 -0.069
H -0.205 -2.256 1.555
H -0.224 -2.645 -0.156
H 1.281 -2.788 0.762
H -1.247 0.023 0.869
H -2.031 0.636 -1.394
H -0.418 0.109 -2.110
H -0.613 2.785 1.099

C=C(C)[C@@H]1C[N@@]1CC, C7H13N

Rotational constants (GHz): 3.517, 1.245, 1.128

21
C=C(C)[C@@H]1C[N@@]1CC C7H13N
C 2.139 -0.741 0.106
C 1.060 -0.956 -0.648
C 0.959 -2.075 -1.641
C -0.134 -0.075 -0.576
C -0.151 1.278 -1.204
N -0.081 1.123 0.243
C -1.318 1.418 0.953
C -1.356 0.665 2.268
H 3.007 -1.380 0.027
H 2.160 0.083 0.805
H 0.124 -2.734 -1.399
H 0.776 -1.684 -2.644
H 1.871 -2.667 -1.662
H -1.090 -0.596 -0.593
H -1.086 1.629 -1.625
H 0.752 1.643 -1.674
H -2.195 1.157 0.342
H -1.351 2.494 1.127
H -0.499 0.937 2.882
H -1.319 -0.410 2.094
H -2.267 0.892 2.819